Calculated positions (Å), a molecule relaxed and distorted. Atoms in the order of the SMILES, hydrogens last

C#C[C@H](C=C)O/C=C/N

Relaxed:
{"atoms": ["C", "C", "C", "C", "C", "O", "C", "C", "N", "H", "H", "H", "H", "H", "H", "H", "H", "H"],
 "positions": [[0.161, -2.432, -0.327], [0.434, -1.258, -0.311], [0.767, 0.171, -0.3], [2.244, 0.441, -0.379], [3.184, -0.484, -0.535], [0.311, 0.814, 0.881], [-1.042, 0.999, 0.999], [-1.996, 0.613, 0.149], [-3.353, 0.987, 0.287], [-0.085, -3.465, -0.332], [0.276, 0.645, -1.159], [2.498, 1.49, -0.3], [2.934, -1.534, -0.605], [4.226, -0.207, -0.596], [-1.268, 1.549, 1.901], [-1.781, 0.034, -0.736], [-3.972, 0.196, 0.193], [-3.536, 1.439, 1.171]]}

45.9 kJ/mol higher:
{"atoms": ["C", "C", "C", "C", "C", "O", "C", "C", "N", "H", "H", "H", "H", "H", "H", "H", "H", "H"],
 "positions": [[0.15, -2.421, -0.356], [0.45, -1.25, -0.301], [0.754, 0.183, -0.27], [2.232, 0.486, -0.371], [3.209, -0.482, -0.507], [0.291, 0.796, 0.865], [-1.042, 1.011, 1.032], [-1.987, 0.563, 0.184], [-3.319, 1.016, 0.302], [-0.057, -3.472, -0.334], [0.29, 0.622, -1.149], [2.458, 1.466, -0.299], [2.929, -1.531, -0.652], [4.196, -0.192, -0.583], [-1.227, 1.565, 1.902], [-1.775, 0.029, -0.756], [-3.954, 0.168, 0.172], [-3.509, 1.471, 1.204]]}